## Geometry, calculated (gas phase, Å, at the energy minimum)

25
C8H13NO3
H -4.1856 -0.7210 -0.6305
H 3.2693 -0.7180 2.4221
H 3.1419 -2.4009 0.6763
C -1.3941 0.1875 -0.9454
H 1.5968 -0.2053 2.1369
H -1.2648 1.3829 0.7839
O -3.7336 1.6345 1.3152
C 2.5038 -1.7359 0.0971
C -4.3443 0.3566 -0.5987
C 2.6380 -0.0631 1.8246
C 2.2700 0.5933 -0.4503
N 2.8425 -0.3592 0.4171
C -3.3646 1.0056 0.3432
H -2.0145 -0.3302 -1.6632
C -1.9090 0.8754 0.0792
H 2.6230 1.5880 -0.1963
H 2.6685 -1.9180 -0.9618
O 0.4909 -0.5808 -2.1385
O 0.8079 0.7091 -0.3098
H 1.4585 -1.9762 0.3302
H -5.3515 0.5675 -0.2555
H 2.9221 0.9685 2.0255
C 0.0605 0.0553 -1.2056
H 2.4801 0.3449 -1.4854
H -4.2120 0.7395 -1.6102
SMILES: CC(=O)/C=C/C(=O)OCN(C)C

20
C5H12N2Si
H 1.3966 0.0910 -2.6943
H -0.9213 1.1872 2.9454
H 0.1554 -1.8651 0.2791
H 1.1364 0.1572 1.1004
C -0.5222 -1.0921 0.6471
H 0.4967 -1.1725 -1.8690
H -2.4098 -0.4651 0.1425
H -2.0979 1.8101 0.9501
H -0.0160 2.8735 1.4762
C 0.4532 0.7338 -0.8516
H -0.4822 0.9796 -1.3543
H 1.0613 1.6395 -0.8279
N -1.7133 -1.1134 -0.2027
N 3.3567 -1.1511 -0.5631
H -0.7267 -1.3381 1.6954
C 0.1765 0.2709 0.5833
H -2.1390 -2.0300 -0.1836
C 1.1564 -0.3195 -1.7144
Si -0.7549 1.5968 1.5362
C 2.3941 -0.7927 -1.0947
SMILES: N#CCC[C@@H]([SiH3])CN

24
C10H9F3O2
C 0.7044 -1.9920 1.8894
C -0.5551 1.8152 -0.4220
H 1.2630 1.5924 0.7821
C -0.0760 -0.8738 1.6184
C -0.2436 -1.5284 -0.6838
O -0.6628 1.3976 -2.7424
H -0.3154 -0.1866 2.4193
H -1.9361 0.8967 0.9295
C -1.3834 0.5988 0.0406
H 0.7816 -3.3581 -1.2124
H -0.6213 -1.3581 -1.6838
O 1.3701 1.3359 -1.7987
F -0.2119 2.4609 1.8079
C -0.5573 -0.6261 0.3326
F 0.9396 3.4848 0.2618
C 0.5358 -2.6515 -0.4340
C 0.9956 -2.8593 0.8529
H -0.1202 1.1880 -3.5137
H 1.0782 -2.1968 2.8813
C 0.4357 2.2791 0.6229
C 0.1850 1.5038 -1.6994
H -1.2387 2.6435 -0.6152
F 1.7429 -3.9452 1.1071
H -2.1101 0.3791 -0.7404
SMILES: O=C(O)[C@@H](Cc1ccc(F)cc1)C(F)F

27
C7H13N3O3S
H -2.2536 -0.8911 -0.9489
H -0.3944 -0.1605 -3.1134
N -1.2145 -0.0574 -2.5203
C -1.6954 0.2323 1.1658
H 0.9515 1.1529 -0.3357
O 1.1905 0.9653 -3.4794
C -0.8157 0.6792 -1.3349
C 1.4269 1.1386 -2.3013
H 2.0894 -1.4477 1.1516
C -1.2187 -0.7507 -1.2323
H -2.5479 1.3404 2.6414
S -1.7677 1.5997 -0.1378
C -0.4828 -0.7303 1.0621
H -0.6404 -1.4482 1.8738
C -0.3143 -1.5036 -0.2981
H 1.4262 -1.2532 2.7915
H -0.9089 1.3732 2.6336
H -0.6130 -2.5448 -0.1854
H 3.2009 1.5693 -2.6430
H -2.6004 -0.3586 1.0328
N 0.5799 1.0054 -1.2617
C 1.7318 -0.7227 1.8867
H 2.5372 -0.0341 2.1236
H 0.7332 -1.4793 -0.5913
O 0.6613 0.0501 1.3801
N -1.7181 0.7832 2.4929
O 2.6568 1.4923 -1.8524
SMILES: CO[C@@H]1C[C@@H]2N[C@@]2(NC(=O)O)S[C@@H]1N

27
C7H13N3O3S
H 1.5561 1.6550 0.4501
H -0.1948 -0.3954 -2.6133
C 0.7385 1.0476 -1.4348
H 1.2583 -0.1417 1.7286
H -1.1687 -2.1173 3.3105
C 1.1589 -1.1558 -0.1710
H 1.6541 -2.8377 0.8290
N -0.3944 0.4552 -2.1150
O -1.9915 2.1022 -1.9715
O -0.3037 -1.4720 1.6076
O -2.3337 0.2193 -3.1603
N 2.1220 -2.1449 0.2591
C 0.6092 1.6024 -0.0735
H -0.6664 1.3247 1.6787
S 2.0690 -0.1439 -1.4412
C -0.3899 0.8409 0.7424
H -1.3799 -0.3826 3.0190
C 0.4599 -0.4309 1.0294
H 0.1947 -1.0047 3.5639
H -1.2967 0.5823 0.2009
N 0.7169 2.4874 -1.2518
H 2.8430 -1.7126 0.8237
H -3.1636 0.6866 -3.3024
C -1.5909 1.0296 -2.3742
C -0.6817 -1.2182 2.9449
H 0.3670 -1.6856 -0.7005
H -0.1919 2.8101 -1.5784
SMILES: CO[C@@H]1C[C@@H]2N[C@@]2(NC(=O)O)S[C@H]1N

27
C7H13N3O3S
H -2.4744 -1.0973 -2.1828
H -0.4541 -0.5313 4.1970
C 1.2759 -0.5540 0.6162
H 0.8555 2.1195 -0.1403
S -0.1034 -1.6066 0.0296
O 0.3875 -0.0990 -3.0717
C 0.7348 0.6534 1.3947
H 1.6737 0.2173 -1.2198
O -0.2216 0.3136 2.3801
H 2.7554 -0.8698 -0.7222
H 1.8177 -1.2077 1.2992
C 0.0786 1.6591 0.4700
H -0.3647 2.4470 1.0806
C -1.1196 -0.3499 -0.7504
H 1.6013 1.1249 1.8744
N 2.1896 -0.0955 -0.4022
C -0.9680 1.0954 -0.4538
N -1.5592 -0.7025 -2.0578
H -1.9857 0.1062 1.0040
N -2.1426 0.3418 0.0273
H -0.6541 -0.8771 -4.9424
H -1.2142 1.7423 -1.2868
C -0.7291 -0.5705 -3.1121
C 0.2794 -0.5302 3.3961
O -1.3036 -1.0240 -4.2473
H 0.4139 -1.5538 3.0398
H 1.2310 -0.1513 3.7805
SMILES: CO[C@@H]1C[C@@H]2N[C@]2(NC(=O)O)S[C@H]1N